Conformers, calculated (gas phase, atoms numbered as in the SMILES, hydrogens last, ±0.1 kcal/mol)

**CC(=O)O[C@H](CC=O)CP(C)C**

{"conformer": "1", "shape": "C1-C2-O4-C5 -179°; C2-O4-C5-C6 -78°; O4-C5-C6-C7 172°; C5-C6-C7-O8 -1°; O4-C5-C9-P10 61°", "energy_above_the_lowest_kcal_per_mol": 0.00}
{"conformer": "2", "shape": "C1-C2-O4-C5 -180°; C2-O4-C5-C6 -157°; O4-C5-C6-C7 62°; C5-C6-C7-O8 -136°; O4-C5-C9-P10 -168°", "energy_above_the_lowest_kcal_per_mol": 0.16}
{"conformer": "3", "shape": "C1-C2-O4-C5 179°; C2-O4-C5-C6 -138°; O4-C5-C6-C7 66°; C5-C6-C7-O8 7°; O4-C5-C9-P10 -59°", "energy_above_the_lowest_kcal_per_mol": 0.21}
{"conformer": "4", "shape": "C1-C2-O4-C5 -178°; C2-O4-C5-C6 -83°; O4-C5-C6-C7 170°; C5-C6-C7-O8 -2°; O4-C5-C9-P10 -70°", "energy_above_the_lowest_kcal_per_mol": 0.34}
{"conformer": "5", "shape": "C1-C2-O4-C5 176°; C2-O4-C5-C6 -153°; O4-C5-C6-C7 64°; C5-C6-C7-O8 11°; O4-C5-C9-P10 179°", "energy_above_the_lowest_kcal_per_mol": 1.15}

**CC(=O)O[C@H](CC=O)C[S@](C)=O**

{"conformer": "1", "shape": "C1-C2-O4-C5 -179°; C2-O4-C5-C6 -163°; O4-C5-C6-C7 170°; C5-C6-C7-O8 -1°; O4-C5-C9-S10 47°", "energy_above_the_lowest_kcal_per_mol": 0.00}
{"conformer": "2", "shape": "C1-C2-O4-C5 179°; C2-O4-C5-C6 -79°; O4-C5-C6-C7 178°; C5-C6-C7-O8 -8°; O4-C5-C9-S10 65°", "energy_above_the_lowest_kcal_per_mol": 0.52}
{"conformer": "3", "shape": "C1-C2-O4-C5 -180°; C2-O4-C5-C6 -158°; O4-C5-C6-C7 -61°; C5-C6-C7-O8 -6°; O4-C5-C9-S10 -159°", "energy_above_the_lowest_kcal_per_mol": 1.38}
{"conformer": "4", "shape": "C1-C2-O4-C5 -179°; C2-O4-C5-C6 -78°; O4-C5-C6-C7 -64°; C5-C6-C7-O8 -5°; O4-C5-C9-S10 176°", "energy_above_the_lowest_kcal_per_mol": 2.01}

**CC(=O)O[C@H](CC=O)Cc1ccc(C#N)cc1**

{"conformer": "1", "shape": "C1-C2-O4-C5 -177°; C2-O4-C5-C6 -82°; O4-C5-C6-C7 170°; C5-C6-C7-O8 0°; O4-C5-C9-C10 -67°", "energy_above_the_lowest_kcal_per_mol": 0.00}
{"conformer": "2", "shape": "C1-C2-O4-C5 180°; C2-O4-C5-C6 -156°; O4-C5-C6-C7 -58°; C5-C6-C7-O8 -93°; O4-C5-C9-C10 -172°", "energy_above_the_lowest_kcal_per_mol": 0.52}
{"conformer": "3", "shape": "C1-C2-O4-C5 174°; C2-O4-C5-C6 -153°; O4-C5-C6-C7 68°; C5-C6-C7-O8 8°; O4-C5-C9-C10 60°", "energy_above_the_lowest_kcal_per_mol": 1.03}
{"conformer": "4", "shape": "C1-C2-O4-C5 180°; C2-O4-C5-C6 -82°; O4-C5-C6-C7 -55°; C5-C6-C7-O8 -93°; O4-C5-C9-C10 -173°", "energy_above_the_lowest_kcal_per_mol": 1.26}

**CC(=O)O[C@H](CC=O)Cc1ccccc1**

{"conformer": "1", "shape": "C1-C2-O4-C5 -180°; C2-O4-C5-C6 -79°; O4-C5-C6-C7 175°; C5-C6-C7-O8 -1°; O4-C5-C9-C10 72°", "energy_above_the_lowest_kcal_per_mol": 0.00}
{"conformer": "2", "shape": "C1-C2-O4-C5 179°; C2-O4-C5-C6 -155°; O4-C5-C6-C7 62°; C5-C6-C7-O8 -137°; O4-C5-C9-C10 -172°", "energy_above_the_lowest_kcal_per_mol": 0.14}
{"conformer": "3", "shape": "C1-C2-O4-C5 177°; C2-O4-C5-C6 -90°; O4-C5-C6-C7 65°; C5-C6-C7-O8 -116°; O4-C5-C9-C10 -176°", "energy_above_the_lowest_kcal_per_mol": 0.53}
{"conformer": "4", "shape": "C1-C2-O4-C5 174°; C2-O4-C5-C6 -153°; O4-C5-C6-C7 68°; C5-C6-C7-O8 8°; O4-C5-C9-C10 61°", "energy_above_the_lowest_kcal_per_mol": 0.67}

**CC(=O)O[C@H](CCl)CC=O**

{"conformer": "1", "shape": "C1-C2-O4-C5 179°; C2-O4-C5-C6 -76°; O4-C5-C6-Cl7 -62°; O4-C5-C8-C9 -170°; C5-C8-C9-O10 3°", "energy_above_the_lowest_kcal_per_mol": 0.00}
{"conformer": "2", "shape": "C1-C2-O4-C5 180°; C2-O4-C5-C6 -156°; O4-C5-C6-Cl7 -67°; O4-C5-C8-C9 -172°; C5-C8-C9-O10 0°", "energy_above_the_lowest_kcal_per_mol": 0.10}
{"conformer": "3", "shape": "C1-C2-O4-C5 -177°; C2-O4-C5-C6 -80°; O4-C5-C6-Cl7 -63°; O4-C5-C8-C9 -70°; C5-C8-C9-O10 -9°", "energy_above_the_lowest_kcal_per_mol": 0.34}
{"conformer": "4", "shape": "C1-C2-O4-C5 -175°; C2-O4-C5-C6 -86°; O4-C5-C6-Cl7 177°; O4-C5-C8-C9 -70°; C5-C8-C9-O10 -7°", "energy_above_the_lowest_kcal_per_mol": 0.41}
{"conformer": "5", "shape": "C1-C2-O4-C5 177°; C2-O4-C5-C6 -157°; O4-C5-C6-Cl7 66°; O4-C5-C8-C9 -170°; C5-C8-C9-O10 -3°", "energy_above_the_lowest_kcal_per_mol": 0.87}

19
CC(=O)O[C@H](CCl)CC=O conformer 1, 0.00 kcal/mol
C -0.6960 1.2427 2.8380
C -0.9001 1.0228 1.3704
O -1.8211 1.4385 0.7169
O 0.1036 0.2803 0.8553
C 0.0135 -0.0168 -0.5468
C -1.0095 -1.1052 -0.8047
Cl -0.5712 -2.6446 -0.0107
C 1.4205 -0.3731 -0.9742
C 1.5895 -0.4945 -2.4609
O 0.7182 -0.2750 -3.2681
H -0.6586 0.2814 3.3463
H -1.5092 1.8431 3.2284
H 0.2555 1.7428 3.0051
H -0.3347 0.8703 -1.0768
H -1.0781 -1.2942 -1.8707
H -1.9777 -0.8093 -0.4177
H 1.7428 -1.3073 -0.5087
H 2.1158 0.3956 -0.6265
H 2.5967 -0.7976 -2.7944

19
CC(=O)O[C@H](CCl)CC=O conformer 2, 0.10 kcal/mol
C -1.8031 -1.4333 2.1387
C -1.3327 -1.0018 0.7832
O -1.9811 -1.0369 -0.2309
O -0.0619 -0.5531 0.8380
C 0.5044 -0.1192 -0.4094
C 2.0040 -0.2332 -0.2664
Cl 2.6731 0.9111 0.9302
C 0.0037 1.2723 -0.7443
C 0.4002 1.7376 -2.1153
O 1.0481 1.0838 -2.8978
H -1.1418 -2.2035 2.5292
H -1.7633 -0.5878 2.8223
H -2.8170 -1.8084 2.0651
H 0.1968 -0.8115 -1.1940
H 2.4776 -0.0208 -1.2184
H 2.2683 -1.2301 0.0714
H -1.0877 1.2878 -0.7009
H 0.3630 1.9996 -0.0127
H 0.0493 2.7474 -2.3879

19
CC(=O)O[C@H](CCl)CC=O conformer 3, 0.34 kcal/mol
C -1.5927 -0.5406 -2.3858
C -1.0859 -0.8818 -1.0192
O -1.2808 -1.9126 -0.4300
O -0.3656 0.1406 -0.5094
C 0.2289 -0.0938 0.7726
C -0.7837 0.0954 1.8812
Cl -1.4006 1.7684 1.9640
C 1.4124 0.8400 0.8587
C 2.5356 0.4437 -0.0622
O 2.5738 -0.5928 -0.6773
H -2.1789 -1.3670 -2.7701
H -0.7503 -0.3380 -3.0436
H -2.1993 0.3610 -2.3338
H 0.5629 -1.1313 0.8117
H -0.3259 -0.1254 2.8419
H -1.6366 -0.5562 1.7269
H 1.1134 1.8652 0.6357
H 1.8114 0.8537 1.8776
H 3.3619 1.1714 -0.1387

19
CC(=O)O[C@H](CCl)CC=O conformer 4, 0.41 kcal/mol
C 0.4612 2.8967 -0.1307
C -0.4174 1.6840 -0.1342
O -1.5906 1.6626 -0.3945
O 0.2900 0.5809 0.2064
C -0.4200 -0.6665 0.1207
C -1.1540 -0.8656 1.4334
Cl -2.1335 -2.3532 1.3842
C 0.6246 -1.7215 -0.1518
C 1.2176 -1.6183 -1.5310
O 0.8191 -0.8663 -2.3854
H 1.2740 2.7554 -0.8398
H -0.1257 3.7668 -0.4004
H 0.8997 3.0293 0.8560
H -1.1361 -0.6072 -0.6962
H -0.4565 -0.9585 2.2615
H -1.8343 -0.0383 1.6058
H 1.4331 -1.6603 0.5815
H 0.1881 -2.7186 -0.0515
H 2.0607 -2.3015 -1.7340

**CC(=O)OC[C@H](CC=O)[N+](=O)[O-]**

{"conformer": "1", "shape": "C1-C2-O4-C5 -178°; C2-O4-C5-C6 -95°; O4-C5-C6-C7 65°; C5-C6-C7-C8 68°; C6-C7-C8-O9 16°", "energy_above_the_lowest_kcal_per_mol": 0.00}
{"conformer": "2", "shape": "C1-C2-O4-C5 -179°; C2-O4-C5-C6 -98°; O4-C5-C6-C7 61°; C5-C6-C7-C8 169°; C6-C7-C8-O9 -11°", "energy_above_the_lowest_kcal_per_mol": 0.07}
{"conformer": "3", "shape": "C1-C2-O4-C5 -179°; C2-O4-C5-C6 76°; O4-C5-C6-C7 176°; C5-C6-C7-C8 179°; C6-C7-C8-O9 -4°", "energy_above_the_lowest_kcal_per_mol": 0.87}
{"conformer": "4", "shape": "C1-C2-O4-C5 -177°; C2-O4-C5-C6 90°; O4-C5-C6-C7 -80°; C5-C6-C7-C8 85°; C6-C7-C8-O9 14°", "energy_above_the_lowest_kcal_per_mol": 1.38}
{"conformer": "5", "shape": "C1-C2-O4-C5 -178°; C2-O4-C5-C6 76°; O4-C5-C6-C7 166°; C5-C6-C7-C8 70°; C6-C7-C8-O9 -2°", "energy_above_the_lowest_kcal_per_mol": 1.46}